# Effects of one substituent (calculated, gas phase, 298.15 K, from a machine-learned potential, ±2 kJ/mol)

## Bond dissociation enthalpy

substituent: molecule | product | bond dissociation enthalpy (kJ/mol)
cyclopropyl: O=C(CC(F)(F)F)Nc1cccc(C2CC2)c1 | O=[C]Nc1cccc(C2CC2)c1 + [CH2]C(F)(F)F | 360.1
dimethylamino: CN(C)c1cccc(NC(=O)CC(F)(F)F)c1 | CN(C)c1cccc(N[C]=O)c1 + [CH2]C(F)(F)F | 365.1
acetamido: CC(=O)Nc1cccc(NC(=O)CC(F)(F)F)c1 | CC(=O)Nc1cccc(N[C]=O)c1 + [CH2]C(F)(F)F | 365.3
aminomethyl: NCc1cccc(NC(=O)CC(F)(F)F)c1 | NCc1cccc(N[C]=O)c1 + [CH2]C(F)(F)F | 365.3
methyl: Cc1cccc(NC(=O)CC(F)(F)F)c1 | Cc1cccc(N[C]=O)c1 + [CH2]C(F)(F)F | 365.4
isopropyl: CC(C)c1cccc(NC(=O)CC(F)(F)F)c1 | CC(C)c1cccc(N[C]=O)c1 + [CH2]C(F)(F)F | 365.4
ethyl: CCc1cccc(NC(=O)CC(F)(F)F)c1 | CCc1cccc(N[C]=O)c1 + [CH2]C(F)(F)F | 365.5
tert-butyl: CC(C)(C)c1cccc(NC(=O)CC(F)(F)F)c1 | CC(C)(C)c1cccc(N[C]=O)c1 + [CH2]C(F)(F)F | 365.6
amino: Nc1cccc(NC(=O)CC(F)(F)F)c1 | Nc1cccc(N[C]=O)c1 + [CH2]C(F)(F)F | 365.6
H: O=C(CC(F)(F)F)Nc1ccccc1 | O=[C]Nc1ccccc1 + [CH2]C(F)(F)F | 365.6
hydroxymethyl: O=C(CC(F)(F)F)Nc1cccc(CO)c1 | O=[C]Nc1cccc(CO)c1 + [CH2]C(F)(F)F | 365.8
methoxy: COc1cccc(NC(=O)CC(F)(F)F)c1 | COc1cccc(N[C]=O)c1 + [CH2]C(F)(F)F | 365.8
vinyl: C=Cc1cccc(NC(=O)CC(F)(F)F)c1 | C=Cc1cccc(N[C]=O)c1 + [CH2]C(F)(F)F | 365.8
methylthio: CSc1cccc(NC(=O)CC(F)(F)F)c1 | CSc1cccc(N[C]=O)c1 + [CH2]C(F)(F)F | 366.1
ethynyl: C#Cc1cccc(NC(=O)CC(F)(F)F)c1 | C#Cc1cccc(N[C]=O)c1 + [CH2]C(F)(F)F | 366.1
methoxycarbonyl: COC(=O)c1cccc(NC(=O)CC(F)(F)F)c1 | COC(=O)c1cccc(N[C]=O)c1 + [CH2]C(F)(F)F | 366.2
acetyl: CC(=O)c1cccc(NC(=O)CC(F)(F)F)c1 | CC(=O)c1cccc(N[C]=O)c1 + [CH2]C(F)(F)F | 366.2
chloro: O=C(CC(F)(F)F)Nc1cccc(Cl)c1 | O=[C]Nc1cccc(Cl)c1 + [CH2]C(F)(F)F | 366.3
bromo: O=C(CC(F)(F)F)Nc1cccc(Br)c1 | O=[C]Nc1cccc(Br)c1 + [CH2]C(F)(F)F | 366.3
carboxy: O=C(CC(F)(F)F)Nc1cccc(C(=O)O)c1 | O=[C]Nc1cccc(C(=O)O)c1 + [CH2]C(F)(F)F | 366.3
hydroxy: O=C(CC(F)(F)F)Nc1cccc(O)c1 | O=[C]Nc1cccc(O)c1 + [CH2]C(F)(F)F | 366.4
acetoxy: CC(=O)Oc1cccc(NC(=O)CC(F)(F)F)c1 | CC(=O)Oc1cccc(N[C]=O)c1 + [CH2]C(F)(F)F | 366.4
mercapto: O=C(CC(F)(F)F)Nc1cccc(S)c1 | O=[C]Nc1cccc(S)c1 + [CH2]C(F)(F)F | 366.5
formyl: O=Cc1cccc(NC(=O)CC(F)(F)F)c1 | O=[C]Nc1cccc(C=O)c1 + [CH2]C(F)(F)F | 366.5
cyano: N#Cc1cccc(NC(=O)CC(F)(F)F)c1 | N#Cc1cccc(N[C]=O)c1 + [CH2]C(F)(F)F | 366.7
trifluoromethyl: O=C(CC(F)(F)F)Nc1cccc(C(F)(F)F)c1 | O=[C]Nc1cccc(C(F)(F)F)c1 + [CH2]C(F)(F)F | 366.7
fluoro: O=C(CC(F)(F)F)Nc1cccc(F)c1 | O=[C]Nc1cccc(F)c1 + [CH2]C(F)(F)F | 366.7
carbamoyl: NC(=O)c1cccc(NC(=O)CC(F)(F)F)c1 | NC(=O)c1cccc(N[C]=O)c1 + [CH2]C(F)(F)F | 367.1
nitro: O=C(CC(F)(F)F)Nc1cccc([N+](=O)[O-])c1 | O=[C]Nc1cccc([N+](=O)[O-])c1 + [CH2]C(F)(F)F | 367.3
methylsulfonyl: CS(=O)(=O)c1cccc(NC(=O)CC(F)(F)F)c1 | CS(=O)(=O)c1cccc(N[C]=O)c1 + [CH2]C(F)(F)F | 367.3

carbamoyl: NCNS(=O)(=O)c1cccc(C(N)=O)c1 | NCNS(=O)(=O)c1[c]c(C(N)=O)ccc1 + [H] | 470.9
tert-butyl: CC(C)(C)c1cccc(S(=O)(=O)NCN)c1 | CC(C)(C)c1[c]c(S(=O)(=O)NCN)ccc1 + [H] | 471.5
dimethylamino: CN(C)c1cccc(S(=O)(=O)NCN)c1 | CN(C)c1[c]c(S(=O)(=O)NCN)ccc1 + [H] | 471.9
acetamido: CC(=O)Nc1cccc(S(=O)(=O)NCN)c1 | CC(=O)Nc1[c]c(S(=O)(=O)NCN)ccc1 + [H] | 473.7
acetyl: CC(=O)c1cccc(S(=O)(=O)NCN)c1 | CC(=O)c1[c]c(S(=O)(=O)NCN)ccc1 + [H] | 474.1
isopropyl: CC(C)c1cccc(S(=O)(=O)NCN)c1 | CC(C)c1[c]c(S(=O)(=O)NCN)ccc1 + [H] | 474.4
methylthio: CSc1cccc(S(=O)(=O)NCN)c1 | CSc1[c]c(S(=O)(=O)NCN)ccc1 + [H] | 475.3
vinyl: C=Cc1cccc(S(=O)(=O)NCN)c1 | C=Cc1[c]c(S(=O)(=O)NCN)ccc1 + [H] | 475.5
cyclopropyl: NCNS(=O)(=O)c1cccc(C2CC2)c1 | NCNS(=O)(=O)c1[c]c(C2CC2)ccc1 + [H] | 475.6
phenyl: NCNS(=O)(=O)c1cccc(-c2ccccc2)c1 | NCNS(=O)(=O)c1[c]c(-c2ccccc2)ccc1 + [H] | 476.5
methyl: Cc1cccc(S(=O)(=O)NCN)c1 | Cc1[c]c(S(=O)(=O)NCN)ccc1 + [H] | 476.9
ethyl: CCc1cccc(S(=O)(=O)NCN)c1 | CCc1[c]c(S(=O)(=O)NCN)ccc1 + [H] | 477.0
aminomethyl: NCNS(=O)(=O)c1cccc(CN)c1 | NCNS(=O)(=O)c1[c]c(CN)ccc1 + [H] | 477.1
methoxy: COc1cccc(S(=O)(=O)NCN)c1 | COc1[c]c(S(=O)(=O)NCN)ccc1 + [H] | 478.0
mercapto: NCNS(=O)(=O)c1cccc(S)c1 | NCNS(=O)(=O)c1[c]c(S)ccc1 + [H] | 478.4
hydroxymethyl: NCNS(=O)(=O)c1cccc(CO)c1 | NCNS(=O)(=O)c1[c]c(CO)ccc1 + [H] | 479.0
H: NCNS(=O)(=O)c1ccccc1 | NCNS(=O)(=O)c1[c]cccc1 + [H] | 479.4
formyl: NCNS(=O)(=O)c1cccc(C=O)c1 | NCNS(=O)(=O)c1[c]c(C=O)ccc1 + [H] | 480.7
methoxycarbonyl: COC(=O)c1cccc(S(=O)(=O)NCN)c1 | COC(=O)c1[c]c(S(=O)(=O)NCN)ccc1 + [H] | 481.1
amino: NCNS(=O)(=O)c1cccc(N)c1 | NCNS(=O)(=O)c1[c]c(N)ccc1 + [H] | 481.3
hydroxy: NCNS(=O)(=O)c1cccc(O)c1 | NCNS(=O)(=O)c1[c]c(O)ccc1 + [H] | 481.4
carboxy: NCNS(=O)(=O)c1cccc(C(=O)O)c1 | NCNS(=O)(=O)c1[c]c(C(=O)O)ccc1 + [H] | 481.8
acetoxy: CC(=O)Oc1cccc(S(=O)(=O)NCN)c1 | CC(=O)Oc1[c]c(S(=O)(=O)NCN)ccc1 + [H] | 482.0
methylsulfonyl: CS(=O)(=O)c1cccc(S(=O)(=O)NCN)c1 | CS(=O)(=O)c1[c]c(S(=O)(=O)NCN)ccc1 + [H] | 482.6
ethynyl: C#Cc1cccc(S(=O)(=O)NCN)c1 | C#Cc1[c]c(S(=O)(=O)NCN)ccc1 + [H] | 482.7
bromo: NCNS(=O)(=O)c1cccc(Br)c1 | NCNS(=O)(=O)c1[c]c(Br)ccc1 + [H] | 483.0
trifluoromethyl: NCNS(=O)(=O)c1cccc(C(F)(F)F)c1 | NCNS(=O)(=O)c1[c]c(C(F)(F)F)ccc1 + [H] | 483.4
chloro: NCNS(=O)(=O)c1cccc(Cl)c1 | NCNS(=O)(=O)c1[c]c(Cl)ccc1 + [H] | 485.0
cyano: N#Cc1cccc(S(=O)(=O)NCN)c1 | N#Cc1[c]c(S(=O)(=O)NCN)ccc1 + [H] | 485.4
nitro: NCNS(=O)(=O)c1cccc([N+](=O)[O-])c1 | NCNS(=O)(=O)c1[c]c([N+](=O)[O-])ccc1 + [H] | 489.4
fluoro: NCNS(=O)(=O)c1cccc(F)c1 | NCNS(=O)(=O)c1[c]c(F)ccc1 + [H] | 490.2

## Deprotonation enthalpy

substituent: molecule | product | deprotonation enthalpy (kJ/mol)
nitro: CS(=O)(=O)C(N)C(=O)NC[N+](=O)[O-] | CS(=O)(=O)C(N)C(=O)N[CH-][N+](=O)[O-] | 1421.4
acetyl: CC(=O)CNC(=O)C(N)S(C)(=O)=O | CC(=O)[CH-]NC(=O)C(N)S(C)(=O)=O | 1439.4
formyl: CS(=O)(=O)C(N)C(=O)NCC=O | CS(=O)(=O)C(N)C(=O)N[CH-]C=O | 1442.5
carboxy: CS(=O)(=O)C(N)C(=O)NCC(=O)O | CS(=O)(=O)C(N)C(=O)N[CH-]C(=O)O | 1470.1
methylsulfonyl: CS(=O)(=O)CNC(=O)C(N)S(C)(=O)=O | CS(=O)(=O)[CH-]NC(=O)C(N)S(C)(=O)=O | 1477.0
methoxycarbonyl: COC(=O)CNC(=O)C(N)S(C)(=O)=O | COC(=O)[CH-]NC(=O)C(N)S(C)(=O)=O | 1483.6
cyano: CS(=O)(=O)C(N)C(=O)NCC#N | CS(=O)(=O)C(N)C(=O)N[CH-]C#N | 1488.3
carbamoyl: CS(=O)(=O)C(N)C(=O)NCC(N)=O | CS(=O)(=O)C(N)C(=O)N[CH-]C(N)=O | 1508.0